Calculated vibrations of CN(C)[C@H]1c2n[nH]nc2OC[C@@]2(S)OCCC[C@@H]12, C11H18N4O2S (gas phase, harmonic)

Frequencies (harmonic, cm-1): 57, 86, 100, 128, 130, 162, 181, 194, 225, 245, 260, 262, 271, 301, 316, 320, 365, 370, 387, 407, 428, 435, 455, 507, 518, 578, 599, 672, 703, 712, 741, 752, 808, 821, 850, 876, 891, 914, 933, 974, 986, 1023, 1057, 1063, 1074, 1077, 1085, 1121, 1124, 1140, 1158, 1178, 1184, 1198, 1209, 1235, 1240, 1260, 1278, 1301, 1308, 1325, 1333, 1344, 1364, 1369, 1375, 1396, 1407, 1410, 1432, 1446, 1473, 1479, 1489, 1490, 1492, 1503, 1505, 1516, 1524, 1528, 1559, 1583, 2695, 2939, 2946, 3017, 3023, 3029, 3046, 3070, 3071, 3078, 3087, 3098, 3121, 3128, 3134, 3140, 3142, 3694
Zero-point energy: 188.7 kcal/mol
Entropy at 298.15 K (vibrations below 60 cm^-1 counted as 60): 526.7 J/(mol K)
Rotational constants (GHz): 0.521, 0.368, 0.303